# Conformers, calculated (gas phase, atoms numbered as in the SMILES, hydrogens last, ±0.4 kJ/mol)

## Nc1ccc([C@@H]2C=C[C@@H](C(F)F)C=C2)cc1

conformer: shape | energy above the lowest (kJ/mol)
- 1: H17-N1-C2-C3 27°; C4-C5-C6-C7 -119°; C8-C9-C10-F11 -59° | 0.00
- 2: H17-N1-C2-C3 156°; C4-C5-C6-C7 -120°; C8-C9-C10-F11 57° | 5.46

## OC[C@]1(N(Cc2cc3[nH]nnc3nn2)C(F)(F)F)CNCS1

- 1: H23-O1-C2-C3 67°; O1-C2-C3-N4 174°; C2-C3-N4-C5 173°; C3-N4-C5-C6 129°; N4-C5-C6-C7 109° | 0.00
- 2: H23-O1-C2-C3 73°; O1-C2-C3-N4 173°; C2-C3-N4-C5 47°; C3-N4-C5-C6 63°; N4-C5-C6-C7 73° | 7.42
- 3: H23-O1-C2-C3 176°; O1-C2-C3-N4 175°; C2-C3-N4-C5 83°; C3-N4-C5-C6 104°; N4-C5-C6-C7 10°; hydrogen bond N20-H···O1 2.29 Å | 10.13
- 4: H23-O1-C2-C3 -87°; O1-C2-C3-N4 56°; C2-C3-N4-C5 -99°; C3-N4-C5-C6 -100°; N4-C5-C6-C7 -8° | 11.25
- 5: H23-O1-C2-C3 85°; O1-C2-C3-N4 -64°; C2-C3-N4-C5 79°; C3-N4-C5-C6 -129°; N4-C5-C6-C7 -116°; hydrogen bond O1-H···N14 1.92 Å | 14.85

## CC(=O)Nc1cccc2c1CCCC2

- 1: C1-C2-N4-C5 178°; C2-N4-C5-C6 8° | 0.00
- 2: C1-C2-N4-C5 -172°; C2-N4-C5-C6 116° | 3.39
- 3: C1-C2-N4-C5 0°; C2-N4-C5-C6 -52° | 5.56
- 4: C1-C2-N4-C5 171°; C2-N4-C5-C6 -110° | 6.82

## COc1ccc([C@H](CO)CP(C)C)cc1

- 1: C1-O2-C3-C4 0°; C5-C6-C7-C8 -113°; C6-C7-C8-O9 162°; C7-C8-O9-H24 70°; C6-C7-C10-P11 -177° | 0.00
- 2: C1-O2-C3-C4 180°; C5-C6-C7-C8 -111°; C6-C7-C8-O9 58°; C7-C8-O9-H24 -56°; C6-C7-C10-P11 -168° | 1.97
- 3: C1-O2-C3-C4 -180°; C5-C6-C7-C8 -125°; C6-C7-C8-O9 174°; C7-C8-O9-H24 -179°; C6-C7-C10-P11 -63° | 2.35
- 4: C1-O2-C3-C4 180°; C5-C6-C7-C8 -105°; C6-C7-C8-O9 -64°; C7-C8-O9-H24 69°; C6-C7-C10-P11 -69° | 2.47
- 5: C1-O2-C3-C4 0°; C5-C6-C7-C8 48°; C6-C7-C8-O9 -79°; C7-C8-O9-H24 -81°; C6-C7-C10-P11 173° | 2.51

## Fc1ccc(CC=C=Cc2ccncc2)cc1

- 1: C4-C5-C6-C7 100°; C5-C6-C7-C8 -4°; C8-C9-C10-C11 6° | 0.00
- 2: C4-C5-C6-C7 -103°; C5-C6-C7-C8 -110°; C8-C9-C10-C11 3° | 0.92
- 3: C4-C5-C6-C7 -98°; C5-C6-C7-C8 -118°; C8-C9-C10-C11 0° | 3.67

## CO/C=C/c1ccc(OC)cc1

- 1: C1-O2-C3-C4 1°; C3-C4-C5-C6 26°; C7-C8-O9-C10 -1° | 0.00
- 2: C1-O2-C3-C4 -160°; C3-C4-C5-C6 23°; C7-C8-O9-C10 -180° | 7.74
- 3: C1-O2-C3-C4 -160°; C3-C4-C5-C6 26°; C7-C8-O9-C10 0° | 8.26